Isomers, calculated (isolated molecules, 298.15 K):

**C17H15N (±0.3 kcal/mol)**

isomer: enthalpy above the lowest of these (kcal/mol)
N#Cc1cccc(/C=C\CCc2ccccc2)c1: 0.0
N#Cc1cccc(/C=C/CCc2ccccc2)c1: 0.2

**C8H10OS (±0.2 kcal/mol)**

C=C[C@H](O)S/C=C\C#CC: 0.0
C=C[C@H](O)S/C=C/C#CC: 1.3

**C8H17NO (±0.5 kcal/mol)**

CCCN(C=O)CC(C)C: 0.0
CC(C)(C)[C@H]1C[C@@H](N)CO1: 9.8
CC(C)N1CCC(O)CC1: 11.6
CO[C@H]1CCCC[C@H]1CN: 14.1
CN(C)[C@H]1CCC[C@@H](O)C1: 15.2
CC(C)OC[C@H]1CCNC1: 20.3
CC(C)(C)[C@H]1CCN(O)C1: 40.0
CC/C=C/N(C)CCOC: 41.1

**C6H9BrO (±0.4 kcal/mol)**

O=C[C@H]1CC[C@H](Br)C1: 0.0
Br[C@H]1CC[C@@H]1[C@H]1CO1: 39.9
C#C[C@H](Br)CCCO: 42.3
COCC=C=CCBr: 49.8

**C8H9ClOS (±0.2 kcal/mol)**

ClCCO/C=C/c1cccs1: 0.0
ClCCO/C=C\c1cccs1: 0.4

**C12H12O3 (±0.2 kcal/mol)**

O=C(O)CC(=O)/C=C/Cc1ccccc1: 0.0
O=C(O)CC(=O)/C=C\Cc1ccccc1: 2.7

**C2H7NO2 (±0.2 kcal/mol)**

NCOCO: 0.0
NCCOO: 56.0

**C6H10BNO3 (±0.5 kcal/mol)**

OCCc1cccn1B(O)O: 0.0
CCOc1cc[nH]c1B(O)O: 18.9
CN(C)c1ccc(B(O)O)o1: 31.0
CCc1noc(B(O)O)c1C: 35.4
N#CCCC[C@H]1O[C@@H]1B(O)O: 42.4
C#CO[C@H]1[C@H](CN)[C@@H]1B(O)O: 91.8